# Calculated geometry (gas phase, Å, at the energy minimum)

18
C8H7BrN2
C -0.32 -0.28 0.01
C 0.57 0.78 -0.25
Br 4.20 -0.63 1.08
C -1.48 1.41 -0.90
H 1.93 -2.45 1.34
C -1.62 0.14 -0.41
H -2.22 2.07 -1.32
H -0.48 -2.30 0.77
C 1.93 0.71 0.06
C 0.17 -1.46 0.58
H 2.61 1.53 -0.13
H -2.87 -1.15 0.49
H 0.21 2.69 -1.08
H -3.61 -0.15 -0.57
N -2.76 -0.67 -0.39
N -0.15 1.80 -0.81
C 1.52 -1.55 0.90
C 2.37 -0.47 0.63

Structure: Nc1c[nH]c2cc(Br)ccc12

25
C11H13Cl
C -2.11 2.14 2.15
H -3.04 1.81 1.69
H -1.65 0.24 3.04
C 0.52 0.25 0.73
H -1.52 -1.14 -0.33
Cl 2.94 -2.18 -4.20
H -2.44 0.36 -0.25
C 1.08 -0.35 -0.50
H 3.80 -2.15 -1.49
H -2.60 -0.82 1.04
C -0.76 0.28 1.11
H -2.36 2.63 3.09
H -0.44 0.36 -1.84
C 1.04 -0.77 -2.89
H 2.79 -1.14 0.53
C -1.88 -0.37 0.34
H -0.26 1.32 2.90
C -1.16 0.97 2.38
H 0.57 -0.65 -3.85
C 2.87 -1.61 -1.56
C 2.30 -1.04 -0.43
H 1.25 0.69 1.40
C 0.48 -0.21 -1.75
C 2.23 -1.47 -2.78
H -1.65 2.88 1.49

Structure: CC/C(C)=C/c1ccc(Cl)cc1

19
C7H9ClO2
H 1.86 -0.81 4.17
H -0.02 1.39 0.94
H -1.03 2.20 -1.11
H 2.54 -1.64 2.75
C 0.67 -0.67 1.19
C 0.06 0.45 0.42
H 0.95 -2.11 3.36
C 1.63 -1.28 3.22
C -1.01 0.05 -0.55
C -1.34 0.99 -2.91
O 1.02 -0.26 2.42
Cl -3.11 1.23 -3.05
H -1.54 -0.89 -0.63
H -0.88 1.70 -3.59
C -0.88 1.19 -1.50
H 1.05 -0.15 -1.60
O 0.84 -1.78 0.78
H -1.13 -0.03 -3.24
C 0.33 0.43 -1.06

Structure: COC(=O)[C@H]1[C@@H]2[C@@H](CCl)[C@H]12

28
C11H14O3
H 1.90 1.19 -1.67
C -1.11 -1.54 -1.53
H 0.54 0.95 2.55
H -1.05 -2.16 -2.42
H 2.58 0.41 -3.09
H 2.67 -0.82 -0.24
H -3.28 -0.63 0.92
H 1.12 -1.55 -2.77
C -0.32 1.57 2.31
C -1.26 0.04 0.74
H 3.33 -1.57 -1.69
C 0.01 -0.82 -1.13
C 1.69 0.49 -2.48
C 2.43 -1.47 -1.08
C -2.29 -1.48 -0.80
H 0.89 0.91 -3.08
C 1.30 -0.88 -1.92
C -2.37 -0.69 0.34
O 0.04 3.06 4.11
C -0.72 2.32 3.56
H 2.16 -2.45 -0.69
H -0.03 2.30 1.55
H -3.15 -2.05 -1.12
H 0.79 0.55 0.33
O -1.42 0.79 1.87
C -0.07 -0.02 0.02
H -2.38 1.47 3.40
O -1.96 2.10 4.01

Structure: CC(C)c1cccc(OCC(=O)O)c1

22
C7H9NO4S
C -2.86 -0.14 -0.75
O 0.78 -1.31 0.61
H 1.97 0.82 1.74
H 4.17 0.01 -1.36
C 1.35 1.00 0.87
H -2.55 0.43 -1.62
O 1.60 1.09 -1.72
C -2.18 -1.51 1.18
H -1.20 -1.50 -0.66
C -4.14 -0.23 -0.41
N -2.55 -2.07 2.12
O 3.12 2.48 -0.32
H 4.17 0.04 0.42
H 3.01 -1.01 -0.46
H -4.46 -0.79 0.46
S 2.42 1.26 -0.55
O -0.82 0.25 0.36
C 3.56 -0.08 -0.47
C -1.74 -0.79 -0.02
H -4.90 0.25 -1.00
H 0.80 1.94 0.97
C 0.44 -0.16 0.61

Structure: C=C[C@H](C#N)OC(=O)CS(C)(=O)=O